Geometry, computed (gas phase, Å, at the energy minimum)

28
C12H11NO4
C 0.3051 -0.8343 -1.5728
H -0.7984 -2.7661 2.4377
C 0.1231 0.5043 -4.2324
C 0.0172 -1.0667 -0.2278
C 0.6544 1.5097 -0.9800
O -0.9372 -0.0342 -4.0851
C -0.2978 -0.6530 1.9788
C 0.3732 1.2657 0.3502
H 0.2733 -1.6168 -2.3153
O 0.9824 0.7968 -3.2177
C 0.6150 0.4645 -1.9137
C -0.6841 0.5774 5.3919
C 0.7087 0.9519 -5.5374
C -0.5231 -1.9843 1.7593
N -0.3255 -2.2272 0.4119
O -0.3541 0.1112 3.1233
H -1.5798 1.1844 5.2697
C -0.6489 -0.4618 4.3129
H 0.4020 2.0644 1.0769
H 0.9301 2.0159 -5.4968
H 0.9120 2.4997 -1.3260
H 0.1779 1.2345 5.3158
H 1.6452 0.4265 -5.7137
O -0.8641 -1.6341 4.4590
H 0.0063 0.7425 -6.3356
C 0.0476 -0.0393 0.7365
H -0.7088 0.0865 6.3578
H -0.4518 -3.1180 -0.0273

Structure: CC(=O)Oc1ccc2c(OC(C)=O)c[nH]c2c1

24
C10H8N2O4
C 0.2203 -1.0939 0.3353
C 0.7292 0.0386 -1.7420
C 0.9297 -3.5083 2.9874
C -0.1319 1.0698 -1.3478
O 0.6056 2.2334 -3.8492
H -1.1495 -0.1621 1.7061
C 0.7644 -2.1434 2.3934
O 0.4118 -2.2532 1.0799
H 1.2126 -3.4141 4.0292
O -0.6380 3.9738 -3.4630
H 1.2464 0.0914 -2.6867
C -0.5593 2.3162 -1.9077
H -2.1384 2.3174 0.8456
N -0.1725 2.8813 -3.1571
H 1.6907 -4.0574 2.4374
N -1.5731 2.1079 0.0444
C 0.8982 -1.0354 -0.8898
C -0.7970 0.9762 -0.1095
C -0.6428 -0.1042 0.7556
H -1.9395 3.8598 -1.1330
O 0.9127 -1.1009 2.9647
H -0.0041 -4.0593 2.8978
C -1.4284 2.9194 -1.0387
H 1.5531 -1.8531 -1.1522

Structure: CC(=O)Oc1ccc2c([N+](=O)[O-])c[nH]c2c1

22
C11H8N2O
C 0.1961 0.9883 -0.7204
H 0.9022 3.5854 -1.5923
C -1.6689 -1.5450 1.4054
N -0.8160 -4.4256 3.2199
C -0.6949 -3.4874 2.5509
C -0.5386 -2.3285 1.7209
H -2.4140 0.1810 0.3618
C 0.8233 -0.8762 0.4451
C -0.2899 -0.0774 0.1155
C 0.7275 -2.0073 1.2461
H -2.6297 -1.8384 1.8015
C -0.5954 2.0722 -1.3092
C 0.1258 3.0820 -2.1685
H 1.5838 -2.6167 1.4963
N 1.9295 -0.3198 -0.1621
C 1.5511 0.7914 -0.8567
O -1.7941 2.1511 -1.1086
H 2.8655 -0.6750 -0.1052
H 0.6042 2.5881 -3.0143
H -0.5893 3.8130 -2.5311
H 2.2771 1.3686 -1.4031
C -1.5553 -0.4237 0.6078

Structure: CC(=O)c1c[nH]c2cc(C#N)ccc12

24
C11H8F3NO
C 0.0270 -1.2668 1.8456
N 0.9187 -1.5947 0.8671
C -0.2570 0.1763 0.1344
C -1.7857 0.4746 2.2115
H -2.3364 -1.1038 3.5660
H -1.2063 0.0704 4.2370
C 1.4574 -0.6813 -1.4053
H 1.5742 -2.3519 0.9124
C 1.7744 0.4426 -3.6122
O -2.4039 1.4137 1.7425
C 0.0646 1.2346 -1.9844
H -0.0121 -1.8309 2.7617
H -2.9115 0.5172 4.0150
C -0.7230 -0.1836 1.4481
H -0.1874 1.9948 -2.7100
F 2.4047 1.6200 -3.7314
H 2.2415 -1.3820 -1.6502
C -0.6118 1.1758 -0.7827
F 2.6898 -0.5133 -3.8060
C 1.0851 0.3143 -2.2884
C -2.0820 -0.0444 3.5980
H -1.3968 1.8753 -0.5416
C 0.7692 -0.7277 -0.1956
F 0.9074 0.3707 -4.6316

Structure: CC(=O)c1c[nH]c2cc(C(F)(F)F)ccc12